**Computed isomers (gas phase, 298.15 K)**

**C16H11ClS (±3 kJ/mol)**

isomer,ΔH relative to the lowest isomer listed (kJ/mol)
Clc1ccc(-c2cccc(-c3cccs3)c2)cc1,0
Clc1ccc(-c2ccc(-c3cccs3)cc2)cc1,0

**C8H19N (±1.7 kJ/mol)**

isomer,ΔH relative to the lowest isomer listed (kJ/mol)
CCC[C@H](N)C(C)(C)C,0
CC(C)(C)C(C)(C)CN,13
C[C@H](CCN)C(C)(C)C,13
CC(C)[C@H](C)CCCN,17
CN(C)CCC(C)(C)C,51
CC(C)CCCN(C)C,57

**C4H4FN3OS (±1.9 kJ/mol)**

isomer,ΔH relative to the lowest isomer listed (kJ/mol)
Nc1nsc(F)c1NC=O,0
O/N=C\Cc1nsnc1F,171
C=CONc1nsc(F)n1,245

**C12H12N3O2P (±3 kJ/mol)**

isomer,ΔH relative to the lowest isomer listed (kJ/mol)
CP(C)c1cnc(C(=O)Oc2ccccc2)nn1,0
C[P@](CC(=O)Oc1ccccc1)c1ccnnn1,41

**C12H16ClN5O4SSi (±1.4 kJ/mol)**

isomer,ΔH relative to the lowest isomer listed (kJ/mol)
C[C@H](C(=O)O)[Si](C)(C)[C@@H](C(=O)c1nc(NCCl)ns1)c1ncon1,0
C[C@H](C(=O)O)[Si](C)(C)[C@H](C(=O)c1nc(NCCl)ns1)c1ncon1,2

**C6H5NO (±1.5 kJ/mol)**

isomer,ΔH relative to the lowest isomer listed (kJ/mol)
N#C/C=C\C=C\C=O,0
C#C/C=C(\O)CC#N,81
C#CC=C=CC(N)=O,131